Geometry (computed, isolated molecules, Å, at the energy minimum)

16
C5H8NOP
C 0.920 -0.706 -0.977
P -0.652 -0.857 -0.074
N 1.482 2.445 0.453
H 2.708 0.261 -1.556
C -0.228 -0.638 1.658
C 1.630 1.488 -0.182
H -1.817 0.555 -1.596
C -1.603 0.597 -0.530
H 1.138 -1.565 -1.601
O -1.297 -2.142 -0.393
H -1.149 -0.691 2.236
H 0.260 0.318 1.840
H 0.425 -1.453 1.964
H -1.075 1.520 -0.294
H -2.544 0.567 0.018
C 1.804 0.301 -0.964

Structure: CP(C)(=O)/C=C\C#N